**Calculated bonds broken and formed (gas phase, 298.15 K, bond dissociation enthalpies in kcal/mol, from a machine-learned potential, ±0.5 kcal/mol)**

CN=C(CC(F)F)OC + F → CN=C(CF)OC + FCF: ΔH 21.0 kcal/mol
  broken: C-C in CN=C(CC(F)F)OC 87.9, F-H in F 136.3
  formed: C-F in CN=C(CF)OC 101.6, C-H in FCF 101.6

CN=C(CCOC)OC + O → COO + CN=CCCOC: ΔH 72.8 kcal/mol
  broken: O-C in CN=C(CCOC)OC 95.9, O-H in O 118.6
  formed: O-O in COO 44.1, C-H in CN=CCCOC 97.6

CN=C(CCc1ccccc1)OC + O → CN=C(CCO)OC + c1ccccc1: ΔH 14.5 kcal/mol
  broken: C-C in CN=C(CCc1ccccc1)OC 104.4, O-H in O 118.6
  formed: C-O in CN=C(CCO)OC 95.9, C-H in c1ccccc1 112.6

CN=C(CNC(C)=O)OC + C → CNC(C)=O + CN=C(C)OC: ΔH 2.7 kcal/mol
  broken: N-C in CN=C(CNC(C)=O)OC 87.7, C-H in C 104.7
  formed: N-C in CNC(C)=O 94.3, C-H in CN=C(C)OC 95.4